Calculated effects of one substituent (isolated molecules):

**Length of the C-O bond**

{"substituent": "2-thienyl", "molecule": "N#CCN(C(=O)O)c1cccs1", "length_of_the_c_o_bond_angstrom": 1.343}
{"substituent": "cyanomethyl", "molecule": "N#CCN(CC#N)C(=O)O", "length_of_the_c_o_bond_angstrom": 1.347}
{"substituent": "dihydroxyboryl", "molecule": "N#CCN(B(O)O)C(=O)O", "length_of_the_c_o_bond_angstrom": 1.341}
{"substituent": "phenyl", "molecule": "N#CCN(C(=O)O)c1ccccc1", "length_of_the_c_o_bond_angstrom": 1.346}
{"substituent": "trimethylsilyl", "molecule": "C[Si](C)(C)N(CC#N)C(=O)O", "length_of_the_c_o_bond_angstrom": 1.355}

**Length of the C=N bond**

{"substituent": "bromo", "molecule": "N=C(Br)CC(F)(F)F", "length_of_the_c_n_bond_angstrom": 1.253}
{"substituent": "trifluoromethyl", "molecule": "N=C(CC(F)(F)F)C(F)(F)F", "length_of_the_c_n_bond_angstrom": 1.266}
{"substituent": "hydroxy", "molecule": "N=C(O)CC(F)(F)F", "length_of_the_c_n_bond_angstrom": 1.264}
{"substituent": "methoxy", "molecule": "COC(=N)CC(F)(F)F", "length_of_the_c_n_bond_angstrom": 1.267}
{"substituent": "benzyl", "molecule": "N=C(Cc1ccccc1)CC(F)(F)F", "length_of_the_c_n_bond_angstrom": 1.271}

**Length of the C=O bond**

{"substituent": "acetoxy", "molecule": "CC(=O)OCC(=O)c1ccc(C)cc1", "length_of_the_c_o_bond_angstrom": 1.211}
{"substituent": "methylsulfonyl", "molecule": "Cc1ccc(C(=O)CS(C)(=O)=O)cc1", "length_of_the_c_o_bond_angstrom": 1.217}
{"substituent": "cyclobutyl", "molecule": "Cc1ccc(C(=O)CC2CCC2)cc1", "length_of_the_c_o_bond_angstrom": 1.216}
{"substituent": "chloro", "molecule": "Cc1ccc(C(=O)CCl)cc1", "length_of_the_c_o_bond_angstrom": 1.213}
{"substituent": "4-fluorophenyl", "molecule": "Cc1ccc(C(=O)Cc2ccc(F)cc2)cc1", "length_of_the_c_o_bond_angstrom": 1.216}